Geometry and vibrations (computed, isolated molecules, Å, at the energy minimum)

Cc1ccc(CC(=O)C[C@H](O)C#N)cc1, C12H13NO2

28
Cc1ccc(CC(=O)C[C@H](O)C#N)cc1 C12H13NO2
H 0.581 -1.448 -1.954
C -0.181 1.969 -0.750
C -0.800 -2.772 0.855
H 1.097 1.109 0.708
H -0.295 0.706 -2.446
H 0.433 3.922 0.775
N 2.419 4.319 -2.093
C -1.640 -0.540 0.426
C 2.218 3.756 -1.104
C -1.614 -1.691 1.200
C -0.848 0.847 -1.514
H 2.940 2.718 0.545
O 1.322 3.756 1.114
C -0.015 -2.663 -0.289
H 1.773 1.095 -0.912
C 1.965 2.984 0.137
H -1.858 1.172 -1.758
H -2.277 0.288 0.712
O -0.740 3.031 -0.560
H -1.668 -4.639 1.464
C 1.207 1.702 -0.203
C -0.037 -1.509 -1.067
H 0.093 -4.621 1.490
C -0.795 -4.024 1.686
H -0.822 -3.788 2.749
H 0.623 -3.489 -0.577
H -2.233 -1.753 2.086
C -0.849 -0.434 -0.719

Harmonic vibrations (cm^-1): 17, 26, 30, 37, 62, 90, 139, 176, 216, 269, 275, 293, 366, 373, 405, 413, 433, 496, 528, 573, 589, 616, 650, 703, 741, 753, 798, 830, 843, 856, 861, 906, 955, 964, 988, 1010, 1041, 1047, 1066, 1100, 1130, 1142, 1204, 1212, 1222, 1237, 1245, 1288, 1312, 1328, 1350, 1350, 1399, 1419, 1442, 1445, 1465, 1470, 1496, 1502, 1555, 1624, 1665, 1757, 2286, 3041, 3047, 3052, 3091, 3100, 3108, 3117, 3130, 3166, 3167, 3183, 3186, 3725
Zero-point energy: 6.149 eV
Entropy at 298.15 K (vibrations below 60 cm^-1 counted as 60): 514.5 J/(mol K)
Rotational constants (GHz): 1.386, 0.269, 0.267

C1CO[C@H]2CSN[C@H]2C1, C6H11NOS

20
C1CO[C@H]2CSN[C@H]2C1 C6H11NOS
H 0.307 -2.177 0.634
C -0.556 0.925 -0.274
H 1.738 -0.379 -1.378
S -0.239 1.870 2.202
H -0.515 1.252 -1.320
H 0.854 -2.603 -0.978
C 1.456 -0.623 -0.351
H -0.748 -1.004 -1.977
H 1.486 1.492 0.090
C 0.466 -1.784 -0.372
H 0.144 -0.321 1.922
H -1.044 2.985 0.215
H 2.368 -0.888 0.182
N 0.698 0.508 1.726
O -1.378 -0.229 -0.172
C -0.864 -1.314 -0.930
C 0.848 0.624 0.275
H -1.618 -2.096 -0.885
C -1.173 1.986 0.625
H -2.230 1.776 0.766

Harmonic vibrations (cm^-1): 108, 176, 216, 310, 332, 362, 410, 501, 536, 628, 690, 740, 750, 835, 862, 870, 891, 934, 952, 1004, 1014, 1030, 1066, 1096, 1136, 1156, 1176, 1227, 1245, 1268, 1288, 1297, 1337, 1348, 1366, 1381, 1394, 1414, 1433, 1482, 1487, 1496, 1510, 2982, 2998, 3036, 3043, 3055, 3080, 3089, 3100, 3112, 3142, 3483
Zero-point energy: 4.704 eV
Entropy at 298.15 K (vibrations below 60 cm^-1 counted as 60): 361.5 J/(mol K)
Rotational constants (GHz): 2.768, 1.172, 0.971

C=C(/C=C/[C@H]1CO1)B(O)O, C6H9BO3

19
C=C(/C=C/[C@H]1CO1)B(O)O C6H9BO3
C 0.712 1.347 -0.288
H 2.788 1.575 -0.686
H -1.593 -2.845 1.457
O -0.877 3.347 -0.603
C 0.028 -2.426 0.027
C 1.832 2.058 -0.530
H 1.803 -0.520 -0.441
H -0.193 3.621 -1.214
H -2.348 2.197 0.834
B -0.632 2.127 -0.040
C -0.185 -0.972 -0.005
O -1.014 -3.230 -0.549
H -0.406 -4.230 1.224
H 1.834 3.141 -0.550
H -1.190 -0.623 0.193
C 0.814 -0.113 -0.248
C -0.809 -3.294 0.859
H 1.029 -2.769 -0.214
O -1.592 1.608 0.772

Harmonic vibrations (cm^-1): 42, 60, 94, 110, 177, 221, 276, 319, 348, 403, 459, 513, 537, 574, 616, 693, 706, 736, 829, 867, 882, 940, 959, 997, 998, 1018, 1041, 1097, 1152, 1164, 1190, 1247, 1273, 1279, 1340, 1398, 1413, 1434, 1469, 1528, 1632, 1696, 3107, 3119, 3128, 3138, 3198, 3203, 3212, 3847, 3887
Zero-point energy: 4.065 eV
Entropy at 298.15 K (vibrations below 60 cm^-1 counted as 60): 423.9 J/(mol K)
Rotational constants (GHz): 2.698, 0.615, 0.530

NS(=O)(=O)[C@]1(NO)CCC[C@@H]2CCCOCC[C@@]21C(F)(F)F, C12H21F3N2O4S

43
NS(=O)(=O)[C@]1(NO)CCC[C@@H]2CCCOCC[C@@]21C(F)(F)F C12H21F3N2O4S
H 2.299 -0.842 1.412
C 1.779 -1.507 -0.888
H 1.029 2.669 1.881
O 1.432 2.792 -0.148
H 2.559 3.415 1.423
C 1.722 0.035 1.113
H -0.533 1.268 1.102
H -0.579 -2.546 -1.819
H -1.715 1.584 -0.113
C -0.509 -2.459 -0.735
C 0.032 2.756 -0.318
O -2.712 -2.420 1.219
H -3.331 0.502 -1.538
H -2.478 -0.010 2.899
H -1.133 -3.245 -0.311
H 0.871 0.046 1.787
H 1.289 -3.597 -0.664
H 2.990 1.234 2.369
H 1.855 0.616 -0.920
C 2.588 1.269 1.353
C -0.648 1.435 0.037
S -1.737 -1.379 1.374
H -0.145 3.034 -1.353
C -1.154 -1.092 -0.382
N -2.354 -1.076 -1.211
C 1.312 -0.146 -0.370
C -0.300 0.433 -2.215
O -0.638 -1.581 2.268
C 1.874 2.599 1.188
H 3.444 1.255 0.673
O -3.301 -0.089 -0.782
C 0.939 -2.627 -0.308
F 0.685 1.240 -2.627
H 1.013 -2.636 0.779
H -0.436 3.522 0.313
H -2.840 -1.951 -1.035
F -1.443 1.076 -2.535
H 1.732 -1.540 -1.978
H -3.386 0.095 1.476
N -2.466 -0.000 1.886
C -0.198 0.144 -0.688
F -0.235 -0.646 -2.997
H 2.828 -1.629 -0.615

Harmonic vibrations (cm^-1): 54, 97, 106, 114, 122, 152, 168, 180, 184, 195, 201, 229, 235, 260, 263, 270, 283, 305, 318, 344, 347, 364, 368, 374, 405, 417, 428, 450, 470, 485, 499, 508, 519, 553, 565, 577, 592, 606, 672, 691, 703, 758, 792, 841, 847, 860, 869, 886, 899, 917, 925, 933, 954, 984, 999, 1019, 1046, 1052, 1070, 1088, 1100, 1116, 1124, 1134, 1144, 1161, 1167, 1173, 1184, 1198, 1205, 1235, 1244, 1257, 1263, 1280, 1313, 1319, 1327, 1329, 1348, 1370, 1377, 1379, 1384, 1395, 1395, 1404, 1413, 1417, 1426, 1435, 1476, 1482, 1500, 1506, 1511, 1517, 1519, 1525, 1538, 1567, 2987, 3008, 3022, 3045, 3055, 3058, 3065, 3071, 3071, 3086, 3105, 3112, 3121, 3126, 3128, 3138, 3167, 3493, 3500, 3618, 3821
Zero-point energy: 9.631 eV
Entropy at 298.15 K (vibrations below 60 cm^-1 counted as 60): 591.2 J/(mol K)
Rotational constants (GHz): 0.364, 0.274, 0.239